**Bond dissociation enthalpy by substituent, calculated (isolated molecules, 298.15 K, machine-learned potential, ±0.02 eV)**

substituent: molecule; product; bond dissociation enthalpy (eV)
- carbamoyl: NC(=O)c1ccc2cc(C(N)=O)oc2c1; NC(=O)c1[c]cc2cc(C(N)=O)oc2c1 + [H]; 4.832
- dimethylamino: CN(C)c1ccc2cc(C(N)=O)oc2c1; CN(C)c1[c]cc2cc(C(N)=O)oc2c1 + [H]; 4.840
- tert-butyl: CC(C)(C)c1ccc2cc(C(N)=O)oc2c1; CC(C)(C)c1[c]cc2cc(C(N)=O)oc2c1 + [H]; 4.855
- cyclopropyl: NC(=O)c1cc2ccc(C3CC3)cc2o1; NC(=O)c1cc2c[c]c(C3CC3)cc2o1 + [H]; 4.886
- mercapto: NC(=O)c1cc2ccc(S)cc2o1; NC(=O)c1cc2c[c]c(S)cc2o1 + [H]; 4.919
- hydroxy: NC(=O)c1cc2ccc(O)cc2o1; NC(=O)c1cc2c[c]c(O)cc2o1 + [H]; 4.938
- acetoxy: CC(=O)Oc1ccc2cc(C(N)=O)oc2c1; CC(=O)Oc1[c]cc2cc(C(N)=O)oc2c1 + [H]; 4.962
- cyano: N#Cc1ccc2cc(C(N)=O)oc2c1; N#Cc1[c]cc2cc(C(N)=O)oc2c1 + [H]; 4.994

- chloro: O=C(CBr)C(O)Cl; [O]C(Cl)C(=O)CBr + [H]; 4.628
- methylthio: CSC(O)C(=O)CBr; CSC([O])C(=O)CBr + [H]; 4.632
- H: O=C(CO)CBr; [O]CC(=O)CBr + [H]; 4.662
- benzyl: O=C(CBr)C(O)Cc1ccccc1; [O]C(Cc1ccccc1)C(=O)CBr + [H]; 4.663
- 2-thienyl: O=C(CBr)C(O)c1cccs1; [O]C(C(=O)CBr)c1cccs1 + [H]; 4.753
- aminomethyl: NCC(O)C(=O)CBr; NCC([O])C(=O)CBr + [H]; 4.755

- 4-methoxyphenyl: COc1ccc(CC(C)OC(C)=O)cc1; [CH2]c1ccc(OC)cc1 + C[CH]OC(C)=O; 3.354
- propynyl: CC#CCC(C)OC(C)=O; [CH2]C#CC + C[CH]OC(C)=O; 3.372
- 2-hydroxyethyl: CC(=O)OC(C)CCCO; C[CH]OC(C)=O + [CH2]CCO; 3.869
- fluoro: CC(=O)OC(C)CF; C[CH]OC(C)=O + [CH2]F; 3.909
- methoxymethyl: COCCC(C)OC(C)=O; [CH2]COC + C[CH]OC(C)=O; 3.911
- trifluoromethyl: CC(=O)OC(C)CC(F)(F)F; C[CH]OC(C)=O + [CH2]C(F)(F)F; 3.931
- aminomethyl: CC(=O)OC(C)CCN; C[CH]OC(C)=O + [CH2]CN; 3.935
- methylsulfonyl: CC(=O)OC(C)CS(C)(=O)=O; C[CH]OC(C)=O + [CH2]S(C)(=O)=O; 3.994